**Bonds broken and formed, calculated (gas phase, 298.15 K, bond dissociation enthalpies in kJ/mol, from a machine-learned potential, ±1.9 kJ/mol)**

CC(C)C(O)(O)CC=O + BrBr → O=CBr + CC(C)C(O)(O)CBr; broken C-C in CC(C)C(O)(O)CC=O 358, Br-Br in BrBr 192; formed C-Br in O=CBr 283, C-Br in CC(C)C(O)(O)CBr 300; ΔH 550 - 583 = -33 kJ/mol

CC(N)(O)O + O → NC(O)(O)CO + [H][H]; broken C-H in CC(N)(O)O 431, O-H in O 496; formed C-O in NC(O)(O)CO 408, H-H in [H][H] 435; ΔH 927 - 843 = 84 kJ/mol

CC(O)(O)Br + N → NO + CC(O)Br; broken O-C in CC(O)(O)Br 411, N-H in N 449; formed O-N in NO 266, C-H in CC(O)Br 397; ΔH 860 - 663 = 197 kJ/mol

CC(O)(O)C#N + N → CN + N#CC(O)O; broken C-C in CC(O)(O)C#N 348, N-H in N 449; formed C-N in CN 352, C-H in N#CC(O)O 372; ΔH 797 - 724 = 73 kJ/mol

CC(O)(O)C(=O)O + CCl → CC(=O)O + CC(O)(O)Cl; broken C-C in CC(O)(O)C(=O)O 363, C-Cl in CCl 350; formed C-C in CC(=O)O 392, C-Cl in CC(O)(O)Cl 355; ΔH 713 - 747 = -34 kJ/mol

CC(O)(O)CCO + Br → CC(O)(O)CC(O)Br + [H][H]; broken C-H in CC(O)(O)CCO 387, Br-H in Br 365; formed C-Br in CC(O)(O)CC(O)Br 283, H-H in [H][H] 435; ΔH 752 - 718 = 34 kJ/mol